**Computed proton affinities (gas phase, 298.15 K, ±0.02 eV)**

C=Cc1ncccc1Cc1ccccc1:

ion formed                atom  proton affinity (eV)
C=Cc1[nH+]cccc1Cc1ccccc1  N     9.985

CC(=O)C=CC=NB(O)O:

ion formed              atom  proton affinity (eV)
CC(=O)C=CC=[NH+]B(O)O   N     9.818
CC(=[OH+])C=CC=NB(O)O   O     8.656
CC(=O)C=CC=NB(O)[OH2+]  O     8.055

O=C(O)COC(=O)NC[N+](=O)[O-]:

ion formed                       atom  proton affinity (eV)
O=C(O)COC(=[OH+])NC[N+](=O)[O-]  O     8.557
O=C(NC[N+](=O)[O-])OCC(O)=[OH+]  O     8.523

NC(=O)c1cc(O)on1:

ion formed             atom  proton affinity (eV)
NC(=[OH+])c1cc(O)on1   O     8.903
NC(=O)c1cc(O)o[nH+]1   N     8.805
NC(=O)c1cc([OH2+])on1  O     6.645

COCCC(N)(C#N)C(C)=O:

ion formed                atom  proton affinity (eV)
COCCC([NH3+])(C#N)C(C)=O  N     9.556
COCCC(N)(C#[NH+])C(C)=O   N     8.464

C=Cc1c(S)cccc1Br:

ion formed             atom  proton affinity (eV)
C=Cc1c([SH2+])cccc1Br  S     8.234

NC1CCCC(S)N1:

ion formed         atom  proton affinity (eV)
NC1CCCC(S)[NH2+]1  N     9.855
[NH3+]C1CCCC(S)N1  N     9.494

CC(C)(C)CS(=O)(=O)c1nc[nH]n1:

ion formed                        atom  proton affinity (eV)
CC(C)(C)CS(=O)(=O)c1n[nH]c[nH+]1  N     9.149
CC(C)(C)CS(=O)(=[OH+])c1nc[nH]n1  O     8.732
CC(C)(C)CS(=O)(=O)c1nc[nH][nH+]1  N     8.713

c1ccc(OC2=NNCC2)cc1:

ion formed                atom  proton affinity (eV)
c1ccc(OC2=[NH+]NCC2)cc1   N     9.696
c1ccc(OC2=N[NH2+]CC2)cc1  N     9.629
c1ccc([OH+]C2=NNCC2)cc1   O     8.013

C=CCNC[N+](=O)[O-]:

ion formed               atom  proton affinity (eV)
C=CC[NH2+]C[N+](=O)[O-]  N     8.884

CC(C)(C)c1cccc(C(N)=O)c1:

ion formed                    atom  proton affinity (eV)
CC(C)(C)c1cccc(C(N)=[OH+])c1  O     9.357

O=C1OC(O)CC1C(F)(F)F:

ion formed                  atom  proton affinity (eV)
OC1CC(C(F)(F)F)C(=[OH+])O1  O     8.354
O=C1OC([OH2+])CC1C(F)(F)F   O     7.623